Vibrations of CC(=O)N[C@@H]1C=C1CC#N, C7H8N2O, calculated (isolated molecules, harmonic)

Frequencies (harmonic, cm-1): 37, 41, 53, 106, 112, 148, 251, 304, 355, 381, 422, 443, 502, 554, 629, 702, 754, 792, 926, 934, 944, 986, 1012, 1040, 1059, 1071, 1081, 1216, 1227, 1283, 1342, 1381, 1406, 1461, 1480, 1493, 1544, 1740, 1838, 2304, 3059, 3069, 3101, 3117, 3146, 3147, 3296, 3646
Zero-point energy: 364 kJ/mol
Entropy at 298.15 K (vibrations below 60 cm^-1 counted as 60): 433.6 J/(mol K)
Rotational constants (GHz): 2.860, 0.720, 0.622